**Reaction enthalpies from bond strengths (calculated, isolated molecules, 298.15 K, bond dissociation enthalpies in kcal/mol, ±0.5 kcal/mol)**

C1OOCC1C1CO1 + water (O) → OC1COOC1 + ethylene oxide (C1CO1); broken C-C in C1OOCC1C1CO1 95.8, O-H in water (O) 118.6; formed C-O in OC1COOC1 95.3, C-H in ethylene oxide (C1CO1) 103.9; ΔH 214.4 - 199.2 = 15.2 kcal/mol

CSCN(C)C(C)=O + hydrogen chloride (Cl) → CSCCl + N-methylacetamide (CNC(C)=O); broken C-N in CSCN(C)C(C)=O 83.4, Cl-H in hydrogen chloride (Cl) 103.0; formed C-Cl in CSCCl 76.0, N-H in N-methylacetamide (CNC(C)=O) 106.9; ΔH 186.4 - 182.9 = 3.5 kcal/mol